Calculated positions (Å), relaxed molecules. Atoms in no particular order

atom x y z
F1 -3.084 1.063 1.476
H2 -2.093 2.768 1.126
H3 0.153 -0.007 -1.983
H4 0.595 -1.813 0.450
C5 -1.943 1.823 1.651
C6 1.665 -0.095 -0.345
C7 1.227 -1.911 -2.091
O8 1.934 -2.743 -1.568
C9 0.439 -0.808 0.080
H10 0.882 -2.046 -3.131
C11 -0.735 1.116 1.140
H12 -1.847 2.034 2.717
C13 -0.752 -0.102 0.602
H14 2.606 -0.606 -0.203
H15 0.197 1.661 1.243
H16 1.690 0.982 -0.288
C17 0.763 -0.688 -1.409
H18 -1.696 -0.628 0.534

SMILES: O=C[C@@H]1C[C@H]1/C=C/CF

atom x y z
C1 -0.208 0.868 -0.704
H2 1.838 -2.764 2.159
H3 -2.429 -0.292 1.792
C4 -0.121 1.136 -2.072
H5 1.586 3.516 0.344
C6 0.026 -2.202 3.165
C7 1.100 3.029 -1.687
C8 -0.735 0.179 -3.064
C9 1.085 2.823 -0.316
O10 -0.955 -0.217 -0.343
H11 0.375 1.520 1.258
H12 1.256 -1.567 0.057
H13 1.607 3.884 -2.114
H14 -1.792 0.019 -2.853
C15 -1.500 -0.832 1.895
H16 -0.630 0.605 -4.059
N17 0.513 2.199 -2.555
N18 0.502 -2.129 -2.954
C19 0.909 -2.218 2.088
C20 0.415 1.719 0.197
H21 -1.869 -1.505 3.895
C22 -1.177 -1.515 3.065
C23 -0.059 -1.120 -3.019
C24 -0.605 -0.856 0.838
C25 0.597 -1.548 0.914
H26 0.273 -2.729 4.075

SMILES: N#CCc1ncccc1Oc1ccccc1

atom x y z
H1 -0.319 -1.549 -1.430
H2 -3.399 -1.214 1.955
C3 1.497 0.515 0.537
O4 -2.408 -0.198 -0.350
C5 -1.875 0.202 0.875
C6 0.479 -0.885 -1.127
H7 1.483 -0.977 -3.016
O8 -1.577 1.569 0.886
S9 -3.108 0.064 2.222
H10 -0.315 -0.479 2.151
H11 -0.943 -1.707 1.050
H12 -0.791 1.690 0.342
H13 3.294 0.568 -2.337
H14 1.508 0.926 1.539
C15 -0.640 -0.664 1.129
C16 1.490 -0.557 -2.021
H17 3.300 1.520 -0.051
H18 -3.169 0.365 -0.521
C19 2.511 0.849 -0.358
C20 0.472 -0.353 0.164
C21 2.508 0.313 -1.639

SMILES: OC(O)(S)Cc1ccccc1

atom x y z
H1 1.856 2.073 0.246
C2 -0.613 -1.493 -0.602
O3 0.237 3.260 -1.380
H4 2.762 0.332 1.656
H5 0.361 1.861 1.162
H6 -0.011 -1.595 -1.495
H7 0.294 2.088 -3.156
H8 -2.786 -1.176 2.574
C9 1.972 -0.414 -0.739
C10 -1.848 -2.131 -0.540
H11 -2.207 -2.722 -1.370
H12 1.883 2.222 -2.243
C13 0.900 1.543 0.270
H14 2.090 -1.149 1.808
C15 -2.619 -2.005 0.605
C16 1.162 0.033 0.421
C17 0.802 2.241 -2.212
C18 0.123 1.901 -0.963
N19 2.645 -0.743 -1.622
Cl20 -4.155 -2.793 0.690
H21 -0.578 -0.053 2.458
C22 -0.152 -0.736 0.471
N23 1.881 -0.166 1.676
C24 -0.940 -0.627 1.617
C25 -2.173 -1.258 1.688
H26 -0.885 1.506 -1.023

SMILES: N#C[C@@](N)(C[C@@H]1CO1)c1ccc(Cl)cc1

atom x y z
C1 1.394 -1.992 -3.377
H2 -1.672 1.169 3.768
C3 -0.109 -2.041 1.934
C4 -1.009 2.728 1.161
H5 0.950 -1.813 1.902
H6 0.927 -2.312 -4.312
H7 -1.609 3.250 0.421
H8 2.798 -0.635 -4.317
H9 0.040 2.776 0.865
C10 -1.041 1.592 2.989
H11 -2.477 1.135 1.413
H12 0.449 0.007 -3.300
H13 0.411 0.307 0.908
H14 0.043 -1.958 -0.982
C15 -0.666 0.133 0.844
H16 3.319 -1.226 -2.744
H17 -2.203 3.441 2.850
H18 1.419 -2.864 -2.722
C19 -1.192 3.091 2.650
C20 -0.051 -1.048 -1.566
H21 -2.066 -1.429 1.480
C22 -1.398 1.277 1.519
H23 3.400 -2.284 -4.156
C24 -1.010 -1.184 1.452
H25 -0.482 3.785 3.095
C26 2.813 -1.508 -3.667
H27 -0.404 -2.983 2.371
C28 0.556 -0.922 -2.749
H29 -0.002 1.332 3.193
S30 -1.129 0.175 -0.924

SMILES: C=C[C@@H](S/C=C/CC)C1CCC1

atom x y z
H1 -0.952 -0.031 -3.271
C2 -1.396 0.376 -0.032
H3 -0.956 -1.653 0.447
C4 -0.513 -0.446 2.179
H5 2.184 -0.373 -3.272
C6 -1.356 -0.769 0.945
C7 0.963 -0.273 1.853
H8 1.113 0.531 1.132
C9 -0.897 0.331 -1.241
H10 2.019 1.078 -1.353
H11 1.541 -0.039 2.746
H12 -0.638 -1.250 2.908
H13 -1.852 1.303 0.300
H14 -2.376 -1.004 1.254
C15 -0.344 0.284 -2.428
H16 -0.899 0.462 2.649
Si17 1.436 0.748 -2.665
H18 1.559 1.911 -3.567
H19 1.369 -1.187 1.419

SMILES: CCCC=C=C[SiH3]

atom x y z
H1 -3.842 -1.275 0.072
O2 2.739 2.163 0.520
H3 2.598 0.663 -2.165
C4 -1.915 -0.449 -0.393
H5 2.552 -0.947 -0.121
C6 2.356 1.212 -0.121
H7 -1.445 -1.590 1.367
C8 0.758 -0.367 0.867
H9 0.928 0.920 -1.676
C10 1.946 1.298 -1.562
H11 2.798 -0.149 1.457
O12 -1.384 0.246 -1.226
H13 -1.405 -2.509 -0.158
H14 0.579 1.075 2.059
C15 2.213 -0.153 0.540
C16 -1.155 -1.560 0.317
C17 -3.354 -0.303 0.008
N18 0.034 0.325 1.641
O19 0.243 -1.411 0.180
H20 2.010 2.325 -1.907
H21 -3.383 0.147 1.001
H22 -3.874 0.336 -0.699

SMILES: CC(=O)COC(=N)CC(C)=O

atom x y z
H1 0.529 1.076 -3.703
H2 -1.441 -3.329 1.361
H3 -1.318 -2.884 -0.330
H4 1.079 -2.864 -0.030
H5 0.257 1.017 2.188
H6 0.914 -3.372 1.499
C7 0.104 1.931 0.184
H8 -1.557 -0.605 -0.801
H9 1.471 0.295 0.196
H10 -0.538 1.668 -2.314
C11 -0.342 1.697 1.600
H12 -0.071 2.920 -0.219
H13 -0.767 2.519 2.153
C14 -0.825 -1.312 1.013
H15 -2.068 1.640 0.244
C16 1.405 1.032 -1.791
C17 -1.145 1.119 0.469
C18 -0.843 -2.766 0.644
N19 0.478 -3.398 0.586
H20 2.338 0.632 -2.175
H21 -0.460 -1.068 2.008
H22 2.225 1.854 -0.013
C23 -1.191 -0.332 0.186
C24 0.412 1.271 -2.647
C25 1.356 1.259 -0.309

SMILES: C=CC[C@@H]1C[C@@H]1/C=C/CN